Calculated bond dissociation enthalpies (gas phase, 298.15 K, some bonds left out, ±2 kJ/mol)

CC(=O)Nc1cnnnc1N=CC12CCNCSC1CCSC2

| bond | radicals formed | bond dissociation enthalpy (kJ/mol) |
| --- | --- | --- |
| C-C | [CH3] (methyl radical) + O=[C]Nc1cnnnc1N=CC12CCNCSC1CCSC2 | 362 |
| C-N | C[C]=O (acetyl radical) + [NH]c1cnnnc1N=CC12CCNCSC1CCSC2 | 357 |
| C-N | CC([NH])=O + [c]1cnnnc1N=CC12CCNCSC1CCSC2 | 479 |
| C-N | CC(=O)Nc1[c]nnnc1 + [N]=CC12CCNCSC1CCSC2 | 379 |
| C-C | [CH]=Nc1nnncc1NC(C)=O + C1C[C]2CSCCC2SCN1 | 368 |
| C-H | [CH2]C(=O)Nc1cnnnc1N=CC12CCNCSC1CCSC2 + [H] (hydrogen atom) | 402 |
| N-H | CC(=O)[N]c1cnnnc1N=CC12CCNCSC1CCSC2 + [H] (hydrogen atom) | 418 |
| C-H | CC(=O)Nc1[c]nnnc1N=CC12CCNCSC1CCSC2 + [H] (hydrogen atom) | 459 |
| C-H | CC(=O)Nc1cnnnc1N=[C]C12CCNCSC1CCSC2 + [H] (hydrogen atom) | 414 |
| C-H | CC(=O)Nc1cnnnc1N=CC12[CH]CNCSC1CCSC2 + [H] (hydrogen atom) | 411 |
| C-H | CC(=O)Nc1cnnnc1N=CC12C[CH]NCSC1CCSC2 + [H] (hydrogen atom) | 359 |
| N-H | CC(=O)Nc1cnnnc1N=CC12CC[N]CSC1CCSC2 + [H] (hydrogen atom) | 384 |
| C-H | CC(=O)Nc1cnnnc1N=CC12CCN[CH]SC1CCSC2 + [H] (hydrogen atom) | 351 |
| C-H | CC(=O)Nc1cnnnc1N=CC12CCNCS[C]1CCSC2 + [H] (hydrogen atom) | 376 |
| C-H | CC(=O)Nc1cnnnc1N=CC12CCNCSC1[CH]CSC2 + [H] (hydrogen atom) | 397 |
| C-H | CC(=O)Nc1cnnnc1N=CC12CCNCSC1C[CH]SC2 + [H] (hydrogen atom) | 386 |
| C-H | CC(=O)Nc1cnnnc1N=CC12[CH]SCCC1SCNCC2 + [H] (hydrogen atom) | 380 |

O=C(O)C(=O)Cc1ccncc1

| bond | radicals formed | bond dissociation enthalpy (kJ/mol) |
| --- | --- | --- |
| C-O | O=[C]C(=O)Cc1ccncc1 + [OH] (hydroxyl radical) | 451 |
| C-C | O=[C]O + O=[C]Cc1ccncc1 | 339 |
| C-C | O=[C]C(=O)O + [CH2]c1ccncc1 | 316 |
| C-C | [CH2]C(=O)C(=O)O + [c]1ccncc1 | 394 |
| C-H | O=C(O)C(=O)[CH]c1ccncc1 + [H] (hydrogen atom) | 349 |
| C-H | O=C(O)C(=O)Cc1[c]cncc1 + [H] (hydrogen atom) | 475 |
| C-H | O=C(O)C(=O)Cc1c[c]ncc1 + [H] (hydrogen atom) | 450 |

ON=Cc1c(Cc2ccc3cnoc3c2)cccc1B(O)O

| bond | radicals formed | bond dissociation enthalpy (kJ/mol) |
| --- | --- | --- |
| N-O | [OH] (hydroxyl radical) + [N]=Cc1c(Cc2ccc3cnoc3c2)cccc1B(O)O | 262 |
| C-C | [CH]=NO + OB(O)c1[c]c(Cc2ccc3cnoc3c2)ccc1 | 456 |
| C-C | ON=Cc1[c]cccc1B(O)O + [CH2]c1ccc2cnoc2c1 | 369 |
| C-C | [CH2]c1cccc(B(O)O)c1C=NO + [c]1ccc2cnoc2c1 | 384 |
| C-B | ON=Cc1[c]cccc1Cc1ccc2cnoc2c1 + O[B]O | 492 |
| B-O | O[B]c1cccc(Cc2ccc3cnoc3c2)c1C=NO + [OH] (hydroxyl radical) | 624 |
| O-H | [O]N=Cc1c(Cc2ccc3cnoc3c2)cccc1B(O)O + [H] (hydrogen atom) | 360 |
| C-H | ON=[C]c1c(Cc2ccc3cnoc3c2)cccc1B(O)O + [H] (hydrogen atom) | 418 |
| C-H | ON=Cc1c([CH]c2ccc3cnoc3c2)cccc1B(O)O + [H] (hydrogen atom) | 362 |
| C-H | ON=Cc1c(Cc2[c]cc3cnoc3c2)cccc1B(O)O + [H] (hydrogen atom) | 475 |
| C-H | ON=Cc1c(Cc2c[c]c3cnoc3c2)cccc1B(O)O + [H] (hydrogen atom) | 476 |
| C-H | ON=Cc1c(Cc2ccc3[c]noc3c2)cccc1B(O)O + [H] (hydrogen atom) | 487 |
| C-H | ON=Cc1c(Cc2[c]c3oncc3cc2)cccc1B(O)O + [H] (hydrogen atom) | 486 |
| C-H | ON=Cc1c(Cc2ccc3cnoc3c2)[c]ccc1B(O)O + [H] (hydrogen atom) | 471 |
| C-H | ON=Cc1c(Cc2ccc3cnoc3c2)c[c]cc1B(O)O + [H] (hydrogen atom) | 471 |
| C-H | ON=Cc1c(B(O)O)[c]ccc1Cc1ccc2cnoc2c1 + [H] (hydrogen atom) | 472 |
| O-H | [O]B(O)c1cccc(Cc2ccc3cnoc3c2)c1C=NO + [H] (hydrogen atom) | 486 |

N#Cc1c[nH]c2cc([N+](=O)[O-])ccc12

| bond | radicals formed | bond dissociation enthalpy (kJ/mol) |
| --- | --- | --- |
| C-C | [C]#N + O=[N+]([O-])c1ccc2[c]c[nH]c2c1 | 593 |
| C-H | N#Cc1[c][nH]c2cc([N+](=O)[O-])ccc12 + [H] (hydrogen atom) | 506 |
| N-H | N#CC1=C[N]c2cc([N+](=O)[O-])ccc21 + [H] (hydrogen atom) | 400 |
| C-H | N#Cc1c[nH]c2[c]c([N+](=O)[O-])ccc12 + [H] (hydrogen atom) | 489 |
| C-H | N#Cc1c[nH]c2cc([N+](=O)[O-])[c]cc12 + [H] (hydrogen atom) | 486 |
| C-H | N#Cc1c[nH]c2cc([N+](=O)[O-])c[c]c12 + [H] (hydrogen atom) | 482 |
| C-N | N#Cc1c[nH]c2c[c]ccc12 + O=[N+][O-] | 309 |

FC(F)(F)CNc1cccc(Br)c1

| bond | radicals formed | bond dissociation enthalpy (kJ/mol) |
| --- | --- | --- |
| C-F | [F] (fluorine atom) + F[C](F)CNc1cccc(Br)c1 | 531 |
| C-C | F[C](F)F + [CH2]Nc1cccc(Br)c1 | 375 |
| C-N | [CH2]C(F)(F)F + [NH]c1cccc(Br)c1 | 311 |
| C-N | [NH]CC(F)(F)F + Brc1c[c]ccc1 | 422 |
| C-Br | FC(F)(F)CNc1c[c]ccc1 + [Br] (bromine atom) | 344 |
| C-H | FC(F)(F)[CH]Nc1cccc(Br)c1 + [H] (hydrogen atom) | 379 |
| N-H | FC(F)(F)C[N]c1cccc(Br)c1 + [H] (hydrogen atom) | 370 |
| C-H | FC(F)(F)CNc1[c]ccc(Br)c1 + [H] (hydrogen atom) | 472 |
| C-H | FC(F)(F)CNc1c[c]cc(Br)c1 + [H] (hydrogen atom) | 472 |
| C-H | FC(F)(F)CNc1cc[c]c(Br)c1 + [H] (hydrogen atom) | 482 |
| C-H | FC(F)(F)CNc1[c]c(Br)ccc1 + [H] (hydrogen atom) | 474 |

CC(C)(C)C1CN(CO)CCO1

| bond | radicals formed | bond dissociation enthalpy (kJ/mol) |
| --- | --- | --- |
| C-C | [CH3] (methyl radical) + C[C](C)C1CN(CO)CCO1 | 365 |
| C-C | C[C](C)C (tert-butyl radical) + OCN1C[CH]OCC1 | 357 |
| C-N | CC(C)(C)C1C[N]CCO1 + [CH2]O | 343 |
| C-O | [CH2]N1CCOC(C(C)(C)C)C1 + [OH] (hydroxyl radical) | 379 |
| C-H | [CH2]C(C)(C)C1CN(CO)CCO1 + [H] (hydrogen atom) | 427 |
| C-H | CC(C)(C)[C]1CN(CO)CCO1 + [H] (hydrogen atom) | 401 |
| C-H | CC(C)(C)C1[CH]N(CO)CCO1 + [H] (hydrogen atom) | 391 |
| C-H | CC(C)(C)C1CN([CH]O)CCO1 + [H] (hydrogen atom) | 399 |
| O-H | CC(C)(C)C1CN(C[O])CCO1 + [H] (hydrogen atom) | 439 |
| C-H | CC(C)(C)C1CN(CO)[CH]CO1 + [H] (hydrogen atom) | 391 |
| C-H | CC(C)(C)C1CN(CO)C[CH]O1 + [H] (hydrogen atom) | 406 |